## Isomers of C9H8ClNO2S, computed (gas phase, 298.15 K, machine-learned potential, ±3 kJ/mol)

| isomer | enthalpy above the lowest of these (kJ/mol) |
| --- | --- |
| CS(=O)(=O)c1c[nH]c2cc(Cl)ccc12 | 0 |
| CS(=O)(=O)c1ccc2c(Cl)c[nH]c2c1 | 10 |
| C=Cc1c(Cl)sc(C(C)=O)c1C(N)=O | 19 |
| CS(=O)(=O)c1cc(Cl)c2c[nH]cc2c1 | 33 |